# Bond strengths, calculated (isolated molecules, 298.15 K, ±0.5 kcal/mol)

## c1nnc2c(n1)CC2

| bond | radicals formed | bond dissociation enthalpy (kcal/mol) |
| --- | --- | --- |
| C-H | [c]1nnc2c(n1)CC2 + hydrogen atom ([H]) | 109.7 |
| C-H | [CH]1Cc2nncnc21 + hydrogen atom ([H]) | 93.7 |
| C-H | [CH]1Cc2ncnnc21 + hydrogen atom ([H]) | 94.3 |

## c1nnc2c(n1)CCCNCC2

| bond | radicals formed | bond dissociation enthalpy (kcal/mol) |
| --- | --- | --- |
| C-H | [c]1nnc2c(n1)CCCNCC2 + hydrogen atom ([H]) | 109.7 |
| C-H | [CH]1CCNCCc2nncnc21 + hydrogen atom ([H]) | 90.2 |
| C-H | [CH]1CNCCc2nncnc2C1 + hydrogen atom ([H]) | 98.5 |
| C-H | [CH]1CCc2ncnnc2CCN1 + hydrogen atom ([H]) | 92.4 |
| N-H | c1nnc2c(n1)CCC[N]CC2 + hydrogen atom ([H]) | 95.1 |
| C-H | [CH]1Cc2nncnc2CCCN1 + hydrogen atom ([H]) | 91.6 |
| C-H | [CH]1CNCCCc2ncnnc21 + hydrogen atom ([H]) | 94.8 |

## c1nnc2c(n1)CCO2

| bond | radicals formed | bond dissociation enthalpy (kcal/mol) |
| --- | --- | --- |
| C-H | [c]1nnc2c(n1)CCO2 + hydrogen atom ([H]) | 111.3 |
| C-H | [CH]1COc2nncnc21 + hydrogen atom ([H]) | 85.3 |
| C-H | [CH]1Cc2ncnnc2O1 + hydrogen atom ([H]) | 95.9 |

## c1nnc2c(n1)COCS2

| bond | radicals formed | bond dissociation enthalpy (kcal/mol) |
| --- | --- | --- |
| C-H | [c]1nnc2c(n1)COCS2 + hydrogen atom ([H]) | 111.0 |
| C-H | [CH]1OCSc2nncnc21 + hydrogen atom ([H]) | 80.6 |
| C-H | [CH]1OCc2ncnnc2S1 + hydrogen atom ([H]) | 93.1 |

## c1nnc2c(n1)SCC2

| bond | radicals formed | bond dissociation enthalpy (kcal/mol) |
| --- | --- | --- |
| C-H | [c]1nnc2c(n1)SCC2 + hydrogen atom ([H]) | 110.2 |
| C-H | [CH]1Cc2nncnc2S1 + hydrogen atom ([H]) | 92.1 |
| C-H | [CH]1CSc2ncnnc21 + hydrogen atom ([H]) | 86.1 |

## c1nnc2c(n1)SCNC2

| bond | radicals formed | bond dissociation enthalpy (kcal/mol) |
| --- | --- | --- |
| C-H | [c]1nnc2c(n1)SCNC2 + hydrogen atom ([H]) | 110.1 |
| C-H | [CH]1NCc2nncnc2S1 + hydrogen atom ([H]) | 91.0 |
| N-H | c1nnc2c(n1)SC[N]C2 + hydrogen atom ([H]) | 97.5 |
| C-H | [CH]1NCSc2ncnnc21 + hydrogen atom ([H]) | 80.3 |

## c1nnc2c3c(ccc2n1)CCS3

| bond | radicals formed | bond dissociation enthalpy (kcal/mol) |
| --- | --- | --- |
| C-H | [c]1nnc2c3c(ccc2n1)CCS3 + hydrogen atom ([H]) | 110.2 |
| C-H | [c]1cc2ncnnc2c2c1CCS2 + hydrogen atom ([H]) | 112.5 |
| C-H | [c]1cc2c(c3nncnc13)SCC2 + hydrogen atom ([H]) | 115.5 |
| C-H | [CH]1CSc2c1ccc1ncnnc21 + hydrogen atom ([H]) | 82.3 |
| C-H | [CH]1Cc2ccc3ncnnc3c2S1 + hydrogen atom ([H]) | 90.6 |

## c1nnc2cc(OC3CC4CCCC43)cnc2n1

| bond | radicals formed | bond dissociation enthalpy (kcal/mol) |
| --- | --- | --- |
| C-O | [c]1cnc2ncnnc2c1 + [O]C1CC2CCCC12 | 103.5 |
| C-O | [O]c1cnc2ncnnc2c1 + [CH]1CC2CCCC12 | 74.8 |
| C-H | [c]1nnc2cc(OC3CC4CCCC43)cnc2n1 + hydrogen atom ([H]) | 110.3 |
| C-H | [c]1c(OC2CC3CCCC32)cnc2ncnnc12 + hydrogen atom ([H]) | 115.2 |
| C-H | c1nnc2cc(O[C]3CC4CCCC34)cnc2n1 + hydrogen atom ([H]) | 96.8 |
| C-H | [CH]1C2CCCC2C1Oc1cnc2ncnnc2c1 + hydrogen atom ([H]) | 100.2 |
| C-H | c1nnc2cc(OC3C[C]4CCCC43)cnc2n1 + hydrogen atom ([H]) | 103.0 |
| C-H | [CH]1CCC2C1CC2Oc1cnc2ncnnc2c1 + hydrogen atom ([H]) | 98.9 |
| C-H | [CH]1CC2CC(Oc3cnc4ncnnc4c3)C2C1 + hydrogen atom ([H]) | 98.7 |
| C-H | [CH]1CCC2CC(Oc3cnc4ncnnc4c3)C12 + hydrogen atom ([H]) | 97.6 |
| C-H | c1nnc2cc(OC3CC4CCC[C]43)cnc2n1 + hydrogen atom ([H]) | 102.3 |
| C-H | [c]1nc2ncnnc2cc1OC1CC2CCCC21 + hydrogen atom ([H]) | 106.8 |